**Calculated conformers (isolated molecules, atoms numbered as in the SMILES, hydrogens last, ±0.004 eV)**

CC(=O)C1=C[C@H]1C(C)C

conformer: shape | ΔE (eV)
1: C1-C2-C4-C5 18°; C5-C6-C7-C8 28° | 0.000
2: C1-C2-C4-C5 9°; C5-C6-C7-C8 149° | 0.005
3: C1-C2-C4-C5 14°; C5-C6-C7-C8 -85° | 0.014
4: C1-C2-C4-C5 -179°; C5-C6-C7-C8 32° | 0.054
5: C1-C2-C4-C5 178°; C5-C6-C7-C8 154° | 0.055

C#CCC(=O)NCc1ccccc1

1: C2-C3-C4-O5 -177°; C3-C4-N6-C7 -177°; C4-N6-C7-C8 94°; N6-C7-C8-C9 112° | 0.000
2: C2-C3-C4-O5 177°; C3-C4-N6-C7 177°; C4-N6-C7-C8 -92°; N6-C7-C8-C9 -104° | 0.000
3: C2-C3-C4-O5 174°; C3-C4-N6-C7 179°; C4-N6-C7-C8 -122°; N6-C7-C8-C9 -126° | 0.014
4: C2-C3-C4-O5 176°; C3-C4-N6-C7 178°; C4-N6-C7-C8 -83°; N6-C7-C8-C9 156° | 0.054

COC(=O)CN(C)C(=O)CBr

1: C1-O2-C3-O4 1°; O2-C3-C5-N6 172°; C3-C5-N6-C7 81°; C5-N6-C8-O9 -8°; N6-C8-C10-Br11 72° | 0.000
2: C1-O2-C3-O4 1°; O2-C3-C5-N6 -163°; C3-C5-N6-C7 82°; C5-N6-C8-O9 169°; N6-C8-C10-Br11 -72° | 0.028
3: C1-O2-C3-O4 1°; O2-C3-C5-N6 171°; C3-C5-N6-C7 82°; C5-N6-C8-O9 -7°; N6-C8-C10-Br11 -80° | 0.029
4: C1-O2-C3-O4 3°; O2-C3-C5-N6 0°; C3-C5-N6-C7 -83°; C5-N6-C8-O9 7°; N6-C8-C10-Br11 79° | 0.054
5: C1-O2-C3-O4 2°; O2-C3-C5-N6 1°; C3-C5-N6-C7 -82°; C5-N6-C8-O9 5°; N6-C8-C10-Br11 -73° | 0.062